**Calculated bonds broken and formed (isolated molecules, 298.15 K, bond dissociation enthalpies in kJ/mol, ±1.9 kJ/mol)**

C=CCN=CC + BrBr -> Br + C=CC(Br)N=CC; broken H-C in C=CCN=CC 318.5, Br-Br in BrBr 192.5; formed H-Br in Br 364.7, C-Br in C=CC(Br)N=CC 199.4; ΔH 511.0 - 564.1 = -53.1 kJ/mol